Reaction enthalpies from bond strengths (computed, isolated molecules, 298.15 K, bond dissociation enthalpies in kcal/mol, ±0.5 kcal/mol)

CC(=O)CC(=O)N(C)CBr + OO (hydrogen peroxide) → CC(=O)CO + CN(CBr)C(=O)O
Broken: C-C in CC(=O)CC(=O)N(C)CBr 81.8, O-O in OO (hydrogen peroxide) 50.1
Formed: C-O in CC(=O)CO 90.4, C-O in CN(CBr)C(=O)O 108.8
ΔH = 131.9 - 199.2 = -67.3 kcal/mol